Geometry of FC(F)(F)c1ccc(C2=CC2)cc1, C10H7F3 (computed, isolated molecules, Å, at the energy minimum)

Rotational constants (GHz): 2.553, 0.367, 0.340

20
FC(F)(F)c1ccc(C2=CC2)cc1 C10H7F3
F 2.06 -2.12 -2.85
C 2.48 -1.07 -2.12
F 2.84 -0.12 -2.98
F 3.59 -1.47 -1.49
C 1.43 -0.61 -1.16
C 0.50 0.34 -1.57
C -0.50 0.74 -0.70
C -0.58 0.20 0.59
C -1.61 0.63 1.49
C -2.21 0.58 2.65
C -2.80 1.54 1.64
C 0.37 -0.75 0.99
C 1.37 -1.16 0.12
H 0.56 0.76 -2.56
H -1.23 1.48 -1.00
H -2.29 0.18 3.64
H -3.74 1.28 1.15
H -2.65 2.60 1.77
H 0.31 -1.17 1.98
H 2.10 -1.89 0.43